Computed reaction thermochemistry (gas phase, 298.15 K, ±1 kcal/mol)

| reaction | ΔH (kcal/mol) | ΔG (kcal/mol) |
| --- | --- | --- |
| O=C(CC1CCC2CCC2C1)c1nnncc1Cl + Cl ⇌ O=C(CC1CCC2CCC2C1)c1ccnnn1 + ClCl | 23.5 | 22.8 |
| O=C(CC1CC2CCC2CC1Cl)c1ccnnn1 + Cl ⇌ O=C(CC1CCC2CCC2C1)c1ccnnn1 + ClCl | 32.0 | 31.3 |
| O=C(CC1CCC2CCC2C1)c1cc([N+](=O)[O-])nnn1 + O ⇌ O=C(CC1CCC2CCC2C1)c1ccnnn1 + O[N+](=O)[O-] | 22.5 | 20.8 |
| CCC1CCCC(CC(=O)c2ccnnn2)C1 ⇌ O=C(CC1CCC2CCC2C1)c1ccnnn1 + [H][H] | 35.8 | 28.8 |
| O=C(CC1CCC2CCC(Cl)CC2C1)C1CCCCC1 + Cl ⇌ O=C(CC1CCC2CCCCC2C1)C1CCCCC1 + ClCl | 27.3 | 25.9 |
| COC(O)(CC1CCC2CCCCC2C1)C1CCCCC1 ⇌ O=C(CC1CCC2CCCCC2C1)C1CCCCC1 + CO | -4.1 | -17.3 |
| CCC1CCCCC(CC2CCCCN2)SC1 + O=Cc1ccco1 ⇌ O=C(CC1CCCCC(CC2CCCCN2)SC1)c1ccco1 + C | -12.0 | -9.1 |
| O=C(CC1CCCCC(Cl)(CC2CCCCN2)SC1)c1ccco1 + Cl ⇌ O=C(CC1CCCCC(CC2CCCCN2)SC1)c1ccco1 + ClCl | 30.6 | 29.7 |
| O=C(CC1CCCCC(CC2CCCCN2)SC1)c1occc1Cl + Cl ⇌ O=C(CC1CCCCC(CC2CCCCN2)SC1)c1ccco1 + ClCl | 22.5 | 21.8 |
| ON=C(CC1CCCCC(CC2CCCCN2)SC1)c1ccco1 + O ⇌ O=C(CC1CCCCC(CC2CCCCN2)SC1)c1ccco1 + NO | 7.4 | 5.0 |
| CN=C(CC1CCCCC1)C1COC2COC21 + O ⇌ O=C(CC1CCCCC1)C1COC2COC21 + CN | -1.8 | -3.6 |
| O=C(CC1CCCCC1)C1C(Cl)OC2COC21 + Cl ⇌ O=C(CC1CCCCC1)C1COC2COC21 + ClCl | 30.4 | 29.5 |
| OC(O)(CC1CCCCC1)C1COC2COC21 ⇌ O=C(CC1CCCCC1)C1COC2COC21 + O | 5.3 | -7.2 |